**Bond lengths and angles (computed, gas phase, atoms numbered as in the SMILES, hydrogens last)**

CC(=O)O[C@@H]1CC[C@H](C(F)(F)F)C[C@@H]1CO:

bond: length (Å)
C1-C2: 1.500
C2=O3: 1.203
C2-O4: 1.347
O4-C5: 1.447
C5-C6: 1.519
C6-C7: 1.524
C7-C8: 1.527
C8-C9: 1.508
C9-F10: 1.341
C9-F11: 1.341
C9-F12: 1.340
C8-C13: 1.528
C13-C14: 1.526
C14-C15: 1.515
C15-O16: 1.421
C14-C5: 1.523

angle: value (degrees)
C1-C2-O3: 125.4
C1-C2-O4: 110.7
O3-C2-O4: 123.9
C2-O4-C5: 116.2
O4-C5-C6: 109.8
O4-C5-C14: 106.4
C6-C5-C14: 111.3
C5-C6-C7: 111.8
C6-C7-C8: 110.5
C7-C8-C9: 111.1
C7-C8-C13: 111.1
C9-C8-C13: 110.7
C8-C9-F10: 111.8
C8-C9-F11: 112.2

COC(=O)c1ccccc1Cl:

bond: length (Å)
C1-O2: 1.433
O2-C3: 1.334
C3=O4: 1.206
C3-C5: 1.493
C5:C6: 1.397
C6:C7: 1.385
C7:C8: 1.391
C8:C9: 1.387
C9:C10: 1.391
C10-Cl11: 1.729
C10:C5: 1.397

angle: value (degrees)
C1-O2-C3: 114.4
O2-C3-O4: 123.8
O2-C3-C5: 113.2
O4-C3-C5: 123.0
C3-C5-C6: 115.6
C3-C5-C10: 125.9
C6-C5-C10: 118.5
C5-C6-C7: 121.3
C6-C7-C8: 119.5
C7-C8-C9: 120.1
C8-C9-C10: 120.1
C9-C10-Cl11: 116.9
C9-C10-C5: 120.5
Cl11-C10-C5: 122.5